# Bonds broken and formed, calculated (gas phase, 298.15 K, bond dissociation enthalpies in kcal/mol, machine-learned potential, ±0.6 kcal/mol)

COCC=CC(O)c1ccncc1 + Cl -> OC(Cl)c1ccncc1 + C=CCOC: ΔH 7.7 kcal/mol
  broken: C-C in COCC=CC(O)c1ccncc1 85.9, Cl-H in Cl 103.0
  formed: C-Cl in OC(Cl)c1ccncc1 69.9, C-H in C=CCOC 111.3

C#CCC(=O)c1cccc(Cl)c1 + C -> CCl + C#CCC(=O)c1ccccc1: ΔH 4.8 kcal/mol
  broken: Cl-C in C#CCC(=O)c1cccc(Cl)c1 96.5, C-H in C 104.7
  formed: Cl-C in CCl 83.6, C-H in C#CCC(=O)c1ccccc1 112.8

O=CC1CCCC([N+](=O)[O-])O1 + S -> O=CC1CCCC(S)O1 + O=[NH+][O-]: ΔH 7.2 kcal/mol
  broken: C-N in O=CC1CCCC([N+](=O)[O-])O1 59.8, S-H in S 90.9
  formed: C-S in O=CC1CCCC(S)O1 73.1, N-H in O=[NH+][O-] 70.4

CC(C)c1c[nH]c(Br)n1 + C -> Cc1c[nH]c(Br)n1 + CCC: ΔH 4.4 kcal/mol
  broken: C-C in CC(C)c1c[nH]c(Br)n1 108.4, C-H in C 104.7
  formed: C-C in Cc1c[nH]c(Br)n1 110.3, C-H in CCC 98.4